**Conformers of C#CCc1ccnc(CC#C)n1 (calculated, isolated molecules, atoms numbered as in the SMILES, hydrogens last, ±0.1 kcal/mol)**

| conformer | shape | energy above the lowest (kcal/mol) |
| --- | --- | --- |
| 1 | C2-C3-C4-C5 1°; N7-C8-C9-C10 95° | 0.00 |
| 2 | C2-C3-C4-C5 4°; N7-C8-C9-C10 85° | 0.02 |
| 3 | C2-C3-C4-C5 2°; N7-C8-C9-C10 106° | 0.04 |